## Vibrations, calculated (gas phase, harmonic)

### O=C(Cc1ccncc1)/N=C/[C@@H]1CO1, C10H10N2O2

Frequencies (harmonic, cm-1): 15, 21, 29, 78, 108, 115, 134, 239, 295, 336, 375, 384, 401, 476, 510, 545, 640, 678, 725, 764, 814, 849, 861, 869, 889, 904, 934, 956, 983, 1006, 1007, 1009, 1092, 1095, 1102, 1133, 1160, 1166, 1210, 1228, 1242, 1249, 1260, 1277, 1309, 1338, 1371, 1437, 1446, 1476, 1528, 1531, 1611, 1646, 1724, 1775, 3063, 3075, 3113, 3139, 3172, 3174, 3175, 3191, 3195, 3214
Zero-point energy: 5.075 eV
Entropy at 298.15 K (vibrations below 60 cm^-1 counted as 60): 473.6 J/(mol K)
Rotational constants (GHz): 0.851, 0.535, 0.386

### O=C(Cc1ccncc1)/N=C\[C@@H]1CO1, C10H10N2O2

Frequencies (harmonic, cm-1): 33, 58, 61, 84, 97, 124, 181, 253, 292, 323, 384, 398, 457, 489, 512, 563, 670, 678, 738, 763, 802, 836, 862, 869, 885, 890, 915, 958, 984, 992, 1006, 1008, 1086, 1092, 1098, 1126, 1156, 1158, 1191, 1225, 1240, 1246, 1273, 1277, 1305, 1352, 1370, 1438, 1446, 1479, 1525, 1530, 1610, 1645, 1727, 1765, 3076, 3115, 3119, 3142, 3170, 3174, 3174, 3192, 3194, 3217
Zero-point energy: 5.089 eV
Entropy at 298.15 K (vibrations below 60 cm^-1 counted as 60): 466.9 J/(mol K)
Rotational constants (GHz): 0.891, 0.693, 0.491

### O=C(Cc1ccncc1)/N=C\CF, C9H9FN2O

Frequencies (harmonic, cm-1): 24, 34, 44, 62, 90, 138, 219, 268, 303, 358, 384, 451, 474, 517, 553, 674, 678, 725, 755, 805, 830, 850, 888, 897, 966, 983, 1006, 1008, 1051, 1090, 1092, 1094, 1104, 1129, 1227, 1242, 1248, 1271, 1278, 1308, 1365, 1371, 1423, 1446, 1480, 1488, 1530, 1611, 1644, 1725, 1762, 3061, 3079, 3117, 3130, 3146, 3175, 3176, 3194, 3197
Zero-point energy: 4.602 eV
Entropy at 298.15 K (vibrations below 60 cm^-1 counted as 60): 459.8 J/(mol K)
Rotational constants (GHz): 1.041, 0.658, 0.508

### O=C(O)/C=N/C(=O)CCO, C5H7NO4

Frequencies (harmonic, cm-1): 34, 41, 90, 143, 158, 174, 235, 275, 352, 459, 488, 517, 595, 626, 665, 689, 721, 858, 889, 935, 972, 1009, 1074, 1105, 1131, 1218, 1248, 1263, 1333, 1396, 1404, 1405, 1431, 1448, 1512, 1692, 1772, 1840, 3034, 3045, 3094, 3116, 3128, 3683, 3816
Zero-point energy: 3.479 eV
Entropy at 298.15 K (vibrations below 60 cm^-1 counted as 60): 421.4 J/(mol K)
Rotational constants (GHz): 4.467, 0.507, 0.488

### O=C(O)/C=N\C(=O)CCO, C5H7NO4

Frequencies (harmonic, cm-1): 31, 45, 105, 142, 169, 209, 251, 301, 380, 466, 505, 540, 566, 612, 645, 725, 739, 809, 890, 926, 951, 974, 1078, 1100, 1127, 1178, 1216, 1262, 1335, 1389, 1400, 1426, 1437, 1452, 1515, 1724, 1764, 1818, 3034, 3052, 3102, 3111, 3160, 3766, 3794
Zero-point energy: 3.485 eV
Entropy at 298.15 K (vibrations below 60 cm^-1 counted as 60): 415.2 J/(mol K)
Rotational constants (GHz): 3.052, 0.737, 0.681

### O=C(O)/C=N/C(=O)CCc1ccccc1, C11H11NO3

Frequencies (harmonic, cm-1): 27, 42, 58, 71, 93, 131, 155, 186, 193, 267, 336, 354, 410, 424, 496, 501, 555, 583, 628, 660, 671, 710, 714, 733, 766, 783, 849, 866, 912, 932, 971, 989, 992, 996, 1011, 1019, 1024, 1051, 1098, 1136, 1176, 1200, 1211, 1220, 1237, 1253, 1328, 1339, 1354, 1372, 1376, 1404, 1482, 1487, 1497, 1533, 1632, 1653, 1695, 1787, 1839, 3057, 3066, 3109, 3126, 3130, 3166, 3179, 3192, 3199, 3212, 3676
Zero-point energy: 5.553 eV
Entropy at 298.15 K (vibrations below 60 cm^-1 counted as 60): 491.3 J/(mol K)
Rotational constants (GHz): 0.731, 0.546, 0.382